## Computed bond lengths and angles (isolated molecules, atoms numbered as in the SMILES, hydrogens last)

### CO[C@@H]1CC[C@@H](c2ccc([N+](=O)[O-])cc2)CC1

bond: length (Å)
- C1-O2: 1.409
- O2-C3: 1.416
- C3-C4: 1.517
- C4-C5: 1.524
- C5-C6: 1.532
- C6-C7: 1.506
- C7:C8: 1.398
- C8:C9: 1.387
- C9:C10: 1.387
- C10-N11: 1.467
- N11=O12: 1.223
- N11-O13: 1.223
- C10:C14: 1.384
- C14:C15: 1.389
- C6-C16: 1.532
- C16-C17: 1.526
- C17-C3: 1.524
- C15:C7: 1.395
- C1-H18: 1.092
- C1-H19: 1.086
- C1-H20: 1.095
- C3-H21: 1.101
- C4-H22: 1.090
- C4-H23: 1.093
- C5-H24: 1.091
- C5-H25: 1.094
- C6-H26: 1.095
- C8-H27: 1.082
- C9-H28: 1.079
- C14-H29: 1.078
- C15-H30: 1.082
- C16-H31: 1.091
- C16-H32: 1.094
- C17-H33: 1.093
- C17-H34: 1.090

angle: value (degrees)
- C1-O2-C3: 113.5
- O2-C3-C4: 107.0
- O2-C3-C17: 112.3
- C4-C3-C17: 110.6
- C3-C4-C5: 111.4
- C4-C5-C6: 111.2
- C5-C6-C7: 112.1
- C5-C6-C16: 109.8
- C7-C6-C16: 112.0
- C6-C7-C8: 121.0
- C6-C7-C15: 120.5
- C8-C7-C15: 118.5
- C7-C8-C9: 121.2
- C8-C9-C10: 118.5

### CO[C@@H]1CC[C@H](c2ccncc2)CC1

bond: length (Å)
- C1-O2: 1.408
- O2-C3: 1.421
- C3-C4: 1.519
- C4-C5: 1.525
- C5-C6: 1.532
- C6-C7: 1.504
- C7:C8: 1.391
- C8:C9: 1.391
- C9:N10: 1.334
- N10:C11: 1.337
- C11:C12: 1.388
- C6-C13: 1.533
- C13-C14: 1.524
- C14-C3: 1.526
- C12:C7: 1.395
- C1-H15: 1.095
- C1-H16: 1.093
- C1-H17: 1.086
- C3-H18: 1.097
- C4-H19: 1.093
- C4-H20: 1.090
- C5-H21: 1.091
- C5-H22: 1.091
- C6-H23: 1.096
- C8-H24: 1.082
- C9-H25: 1.083
- C11-H26: 1.083
- C12-H27: 1.082
- C13-H28: 1.091
- C13-H29: 1.092
- C14-H30: 1.091
- C14-H31: 1.093

angle: value (degrees)
- C1-O2-C3: 113.6
- O2-C3-C4: 106.4
- O2-C3-C14: 112.1
- C4-C3-C14: 110.3
- C3-C4-C5: 111.5
- C4-C5-C6: 111.4
- C5-C6-C7: 111.6
- C5-C6-C13: 110.3
- C7-C6-C13: 111.4
- C6-C7-C8: 121.6
- C6-C7-C12: 121.7
- C8-C7-C12: 116.7
- C7-C8-C9: 119.6
- C8-C9-N10: 123.9

### COC[C@@H]1CC[C@@H](C(F)(F)F)CC1

bond: length (Å)
- C1-O2: 1.408
- O2-C3: 1.410
- C3-C4: 1.513
- C4-C5: 1.525
- C5-C6: 1.524
- C6-C7: 1.527
- C7-C8: 1.508
- C8-F9: 1.340
- C8-F10: 1.341
- C8-F11: 1.341
- C7-C12: 1.527
- C12-C13: 1.524
- C13-C4: 1.525
- C1-H14: 1.095
- C1-H15: 1.086
- C1-H16: 1.095
- C3-H17: 1.100
- C3-H18: 1.098
- C4-H19: 1.096
- C5-H20: 1.095
- C5-H21: 1.092
- C6-H22: 1.089
- C6-H23: 1.093
- C7-H24: 1.094
- C12-H25: 1.093
- C12-H26: 1.090
- C13-H27: 1.096
- C13-H28: 1.089

angle: value (degrees)
- C1-O2-C3: 111.5
- O2-C3-C4: 109.4
- C3-C4-C5: 110.4
- C3-C4-C13: 111.6
- C5-C4-C13: 110.3
- C4-C5-C6: 111.6
- C5-C6-C7: 110.5
- C6-C7-C8: 111.0
- C6-C7-C12: 111.0
- C8-C7-C12: 111.2
- C7-C8-F9: 111.8
- C7-C8-F10: 112.3
- C7-C8-F11: 111.8
- F9-C8-F10: 106.9

### COC[C@@H]1CC[C@H](C(F)F)CC1

bond: length (Å)
- C1-O2: 1.407
- O2-C3: 1.412
- C3-C4: 1.516
- C4-C5: 1.527
- C5-C6: 1.526
- C6-C7: 1.530
- C7-C8: 1.510
- C8-F9: 1.363
- C8-F10: 1.363
- C7-C11: 1.530
- C11-C12: 1.526
- C12-C4: 1.527
- C1-H13: 1.086
- C1-H14: 1.094
- C1-H15: 1.094
- C3-H16: 1.098
- C3-H17: 1.098
- C4-H18: 1.097
- C5-H19: 1.092
- C5-H20: 1.092
- C6-H21: 1.093
- C6-H22: 1.090
- C7-H23: 1.093
- C8-H24: 1.089
- C11-H25: 1.093
- C11-H26: 1.090
- C12-H27: 1.092
- C12-H28: 1.092

angle: value (degrees)
- C1-O2-C3: 111.6
- O2-C3-C4: 109.3
- C3-C4-C5: 111.5
- C3-C4-C12: 111.6
- C5-C4-C12: 110.7
- C4-C5-C6: 111.7
- C5-C6-C7: 112.5
- C6-C7-C8: 111.3
- C6-C7-C11: 110.5
- C8-C7-C11: 111.2
- C7-C8-F9: 110.1
- C7-C8-F10: 110.0
- F9-C8-F10: 106.5
- C7-C11-C12: 112.5

### COC[C@@H]1CC[C@@H](C(N)=O)CC1

bond: length (Å)
- C1-O2: 1.407
- O2-C3: 1.410
- C3-C4: 1.513
- C4-C5: 1.525
- C5-C6: 1.524
- C6-C7: 1.531
- C7-C8: 1.516
- C8-N9: 1.360
- C8=O10: 1.217
- C7-C11: 1.528
- C11-C12: 1.524
- C12-C4: 1.526
- C1-H13: 1.095
- C1-H14: 1.086
- C1-H15: 1.095
- C3-H16: 1.098
- C3-H17: 1.100
- C4-H18: 1.095
- C5-H19: 1.096
- C5-H20: 1.089
- C6-H21: 1.092
- C6-H22: 1.092
- C7-H23: 1.096
- N9-H24: 1.003
- N9-H25: 1.000
- C11-H26: 1.092
- C11-H27: 1.092
- C12-H28: 1.096
- C12-H29: 1.092

angle: value (degrees)
- C1-O2-C3: 111.5
- O2-C3-C4: 109.6
- C3-C4-C5: 111.7
- C3-C4-C12: 110.2
- C5-C4-C12: 110.3
- C4-C5-C6: 111.4
- C5-C6-C7: 111.3
- C6-C7-C8: 109.4
- C6-C7-C11: 110.3
- C8-C7-C11: 110.0
- C7-C8-N9: 115.8
- C7-C8-O10: 122.2
- N9-C8-O10: 121.9
- C7-C11-C12: 111.2

### COC[C@@H]1CC[C@H](C)CC1

bond: length (Å)
- C1-O2: 1.407
- O2-C3: 1.412
- C3-C4: 1.518
- C4-C5: 1.530
- C5-C6: 1.526
- C6-C7: 1.526
- C7-C8: 1.521
- C7-C9: 1.526
- C9-C10: 1.527
- C10-C4: 1.530
- C1-H11: 1.095
- C1-H12: 1.095
- C1-H13: 1.086
- C3-H14: 1.098
- C3-H15: 1.097
- C4-H16: 1.093
- C5-H17: 1.094
- C5-H18: 1.090
- C6-H19: 1.092
- C6-H20: 1.095
- C7-H21: 1.097
- C8-H22: 1.092
- C8-H23: 1.090
- C8-H24: 1.090
- C9-H25: 1.095
- C9-H26: 1.092
- C10-H27: 1.093
- C10-H28: 1.093

angle: value (degrees)
- C1-O2-C3: 111.6
- O2-C3-C4: 108.8
- C3-C4-C5: 112.1
- C3-C4-C10: 111.2
- C5-C4-C10: 110.3
- C4-C5-C6: 112.4
- C5-C6-C7: 112.0
- C6-C7-C8: 111.4
- C6-C7-C9: 110.0
- C8-C7-C9: 111.2
- C7-C9-C10: 111.9
- C9-C10-C4: 112.7